# Calculated enthalpies of isomers (gas phase, 298.15 K)

## C8H13NO2 (±0.2 kcal/mol)

isomer               enthalpy above the lowest of these (kcal/mol)
CCCC(=O)O/N=C\C1CC1  0.1
CCCC(=O)O/N=C/C1CC1  0.0

## C8H14N2O2 (±0.2 kcal/mol)

isomer                          enthalpy above the lowest of these (kcal/mol)
CC(=O)N[C@@H]1CCC[C@@H]1C(N)=O  2.5
CC(=O)N[C@@H]1CCC[C@H]1C(N)=O   0.0

## C11H10N2O4 (±0.7 kcal/mol)

isomer                                   enthalpy above the lowest of these (kcal/mol)
COC(=O)[C@@H]1C(=O)NC(=O)[C@H]1c1ccncc1  5.2
COc1ccc(N2C(=O)CC(=O)NC2=O)cc1           4.7
CC(=O)O[C@@H]1C(=O)NC(=O)[C@H]1c1ccncc1  3.3
NC(=O)[C@@H]1C(=O)NC(=O)[C@H]1Oc1ccccc1  0.0

## C11H13F (±0.2 kcal/mol)

isomer                 enthalpy above the lowest of these (kcal/mol)
CC(C)/C=C\c1ccc(F)cc1  2.0
CC(C)/C=C/c1ccc(F)cc1  0.0

## C13H13FO (±0.2 kcal/mol)

isomer                              enthalpy above the lowest of these (kcal/mol)
CO[C@H]1C=C[C@H](c2ccc(F)cc2)C=C1   0.1
CO[C@H]1C=C[C@@H](c2ccc(F)cc2)C=C1  0.0

## C4H8FN (±0.16 kcal/mol)

isomer              enthalpy above the lowest of these (kcal/mol)
N[C@@H]1C[C@H]1CF   0.5
N[C@@H]1C[C@@H]1CF  0.0

## C13H16N4O3S (±0.3 kcal/mol)

isomer                                          enthalpy above the lowest of these (kcal/mol)
C[C@@H](C(=O)O)c1cn[nH]c1SC[C@]1(C)Cc2nnoc2C1   1.0
C[C@@H](C(=O)O)c1cn[nH]c1SC[C@@]1(C)Cc2nnoc2C1  0.0

## C11H13NO (±0.2 kcal/mol)

isomer                          enthalpy above the lowest of these (kcal/mol)
CC(=O)[C@@H]1N[C@@H]1Cc1ccccc1  1.0
CC(=O)[C@@H]1N[C@H]1Cc1ccccc1   0.0